Relaxed molecules: calculated positions (Å); atoms in the order of the SMILES, hydrogens last

30
C9H18OSSi
C 0.34 -0.64 2.90
C 0.65 -0.03 1.75
C 1.96 -0.36 1.08
O 1.81 -0.67 -0.30
C 1.22 -1.87 -0.54
C 0.75 -2.20 -1.75
S 0.86 -1.13 -3.13
C -0.64 -1.65 -3.99
Si -0.47 1.24 0.94
C -1.60 1.95 2.25
C -1.50 0.46 -0.41
C 0.60 2.58 0.21
H 0.99 -1.38 3.35
H -0.57 -0.40 3.44
H 2.47 -1.19 1.59
H 2.63 0.50 1.10
H 1.17 -2.56 0.29
H 0.34 -3.19 -1.90
H -0.61 -2.72 -4.19
H -1.53 -1.41 -3.40
H -0.67 -1.11 -4.93
H -2.26 2.70 1.81
H -2.24 1.18 2.69
H -1.04 2.42 3.05
H -2.08 -0.38 -0.03
H -0.86 0.09 -1.22
H -2.19 1.19 -0.83
H 1.26 2.17 -0.56
H -0.01 3.36 -0.25
H 1.22 3.06 0.97

Bonds of each atom but hydrogen, with their lengths:
C1: C2 1.34, H13 1.08, H14 1.09
C2: C1 1.34, C3 1.51, Si9 1.88
C3: C2 1.51, O4 1.42, H15 1.10, H16 1.09
O4: C3 1.42, C5 1.36
C5: O4 1.36, C6 1.34, H17 1.08
C6: C5 1.34, S7 1.75, H18 1.08
S7: C6 1.75, C8 1.81
C8: S7 1.81, H19 1.09, H20 1.09, H21 1.08
Si9: C2 1.88, C10 1.87, C11 1.87, C12 1.86
C10: Si9 1.87, H22 1.09, H23 1.09, H24 1.08
C11: Si9 1.87, H25 1.09, H26 1.10, H27 1.09
C12: Si9 1.86, H28 1.09, H29 1.09, H30 1.09

Double bonds: C1=C2, C5=C6

SMILES: C=C(CO/C=C\SC)[Si](C)(C)C

13
C4H5NO3
N -1.99 2.18 0.96
C -1.42 1.18 1.05
C -0.67 -0.08 1.10
C -0.24 -0.50 -0.30
C 0.85 0.41 -0.91
O 2.03 -0.33 -0.69
O 1.58 -1.64 -1.00
O 0.41 -1.75 -0.15
H -1.30 -0.85 1.55
H 0.21 0.05 1.73
H -1.10 -0.59 -0.96
H 0.95 1.36 -0.41
H 0.68 0.55 -1.98

Bonds of each atom but hydrogen, with their lengths:
N1: C2 1.15
C2: N1 1.15, C3 1.47
C3: C2 1.47, C4 1.52, H9 1.09, H10 1.09
C4: C3 1.52, C5 1.55, O8 1.42, H11 1.09
C5: C4 1.55, O6 1.41, H12 1.08, H13 1.09
O6: C5 1.41, O7 1.42
O7: O6 1.42, O8 1.45
O8: C4 1.42, O7 1.45

Triple bond: N1#C2

SMILES: N#CC[C@H]1COOO1

28
C10H16OS
C 0.16 2.56 0.05
C 0.27 1.41 -0.60
C -0.29 0.12 -0.09
S 1.10 -1.03 0.26
C 1.88 -0.18 1.55
C 2.95 -0.63 2.22
C 3.51 0.20 3.28
O 4.48 -0.10 3.95
C -1.30 -0.57 -1.04
C -2.44 0.42 -1.30
C -0.67 -0.97 -2.37
C -1.89 -1.80 -0.36
H 0.59 3.47 -0.35
H -0.36 2.63 0.99
H 0.80 1.36 -1.54
H -0.79 0.30 0.86
H 1.46 0.79 1.79
H 3.42 -1.58 2.01
H 2.98 1.16 3.46
H -3.21 -0.05 -1.91
H -2.90 0.75 -0.37
H -2.08 1.31 -1.83
H -0.27 -0.11 -2.90
H 0.14 -1.69 -2.23
H -1.42 -1.43 -3.00
H -1.14 -2.57 -0.19
H -2.68 -2.23 -0.98
H -2.33 -1.55 0.61

Bonds of each atom but hydrogen, with their lengths:
C1: C2 1.33, H13 1.08, H14 1.08
C2: C1 1.33, C3 1.50, H15 1.08
C3: C2 1.50, S4 1.84, C9 1.55, H16 1.09
S4: C3 1.84, C5 1.73
C5: S4 1.73, C6 1.34, H17 1.08
C6: C5 1.34, C7 1.46, H18 1.08
C7: C6 1.46, O8 1.22, H19 1.11
O8: C7 1.22
C9: C3 1.55, C10 1.53, C11 1.53, C12 1.52
C10: C9 1.53, H20 1.09, H21 1.09, H22 1.10
C11: C9 1.53, H23 1.09, H24 1.09, H25 1.08
C12: C9 1.52, H26 1.09, H27 1.09, H28 1.09

Double bonds: C1=C2, C5=C6, C7=O8

SMILES: C=C[C@H](S/C=C/C=O)C(C)(C)C

30
C12H13NO4
C -4.03 2.45 -0.61
O -2.97 2.93 0.19
C -1.73 2.44 -0.07
C -1.45 1.53 -1.08
C -0.13 1.09 -1.26
C 0.89 1.55 -0.44
C 2.30 1.06 -0.61
O 2.62 0.03 0.35
C 2.19 -1.18 0.03
O 1.67 -1.51 -1.01
O 2.43 -2.00 1.06
C 2.02 -3.36 0.85
C 0.52 -3.48 1.07
C 0.10 -4.87 0.96
N -0.20 -5.99 0.87
C 0.59 2.47 0.57
C -0.71 2.91 0.76
H -3.88 2.71 -1.66
H -4.93 2.95 -0.25
H -4.15 1.37 -0.51
H -2.22 1.15 -1.73
H 0.09 0.37 -2.03
H 2.46 0.67 -1.61
H 3.02 1.84 -0.39
H 2.57 -3.93 1.59
H 2.29 -3.68 -0.15
H -0.01 -2.89 0.33
H 0.26 -3.11 2.06
H 1.37 2.84 1.21
H -0.96 3.63 1.53

Bonds of each atom but hydrogen, with their lengths:
C1: O2 1.41, H18 1.09, H19 1.09, H20 1.09
O2: C1 1.41, C3 1.36
C3: O2 1.36, C4 1.39, C17 1.40
C4: C3 1.39, C5 1.40, H21 1.08
C5: C4 1.40, C6 1.39, H22 1.08
C6: C5 1.39, C7 1.50, C16 1.40
C7: C6 1.50, O8 1.44, H23 1.09, H24 1.08
O8: C7 1.44, C9 1.32
C9: O8 1.32, O10 1.21, O11 1.34
O10: C9 1.21
O11: C9 1.34, C12 1.44
C12: O11 1.44, C13 1.52, H25 1.08, H26 1.08
C13: C12 1.52, C14 1.46, H27 1.08, H28 1.09
C14: C13 1.46, N15 1.16
N15: C14 1.16
C16: C6 1.40, C17 1.39, H29 1.07
C17: C3 1.40, C16 1.39, H30 1.08

Double bond: C9=O10
Triple bond: C14#N15
Aromatic bonds: C3:C4, C3:C17, C4:C5, C5:C6, C6:C16, C16:C17

SMILES: COc1ccc(COC(=O)OCCC#N)cc1

8
C3H4O
C 0.39 1.04 -0.51
C 0.03 -0.25 -0.47
C -0.40 -0.86 0.79
O -0.75 -2.02 0.90
H 0.37 1.64 0.39
H 0.72 1.52 -1.42
H 0.04 -0.88 -1.35
H -0.40 -0.19 1.66

Bonds of each atom but hydrogen, with their lengths:
C1: C2 1.34, H5 1.08, H6 1.08
C2: C1 1.34, C3 1.46, H7 1.08
C3: C2 1.46, O4 1.22, H8 1.10
O4: C3 1.22

Double bonds: C1=C2, C3=O4

SMILES: C=CC=O

21
C9H10O2
C 1.41 1.90 2.04
C 1.09 0.76 1.81
C 0.66 -0.60 1.49
C -0.52 -0.65 0.53
C -1.78 0.06 1.02
O -2.53 0.36 -0.16
C -1.72 0.36 -1.25
O -2.12 0.57 -2.35
C -0.30 0.05 -0.81
C 0.49 -0.72 -1.81
C 1.72 -0.39 -2.20
H 1.71 2.89 2.26
H 1.50 -1.14 1.04
H 0.41 -1.12 2.41
H -0.76 -1.70 0.34
H -1.53 0.99 1.53
H -2.40 -0.55 1.67
H 0.19 1.02 -0.62
H 0.02 -1.61 -2.21
H 2.20 0.50 -1.82
H 2.27 -0.99 -2.91

Bonds of each atom but hydrogen, with their lengths:
C1: C2 1.21, H12 1.06
C2: C1 1.21, C3 1.46
C3: C2 1.46, C4 1.52, H13 1.10, H14 1.09
C4: C3 1.52, C5 1.53, C9 1.53, H15 1.09
C5: C4 1.53, O6 1.43, H16 1.09, H17 1.09
O6: C5 1.43, C7 1.36
C7: O6 1.36, O8 1.19, C9 1.52
O8: C7 1.19
C9: C4 1.53, C7 1.52, C10 1.49, H18 1.10
C10: C9 1.49, C11 1.33, H19 1.08
C11: C10 1.33, H20 1.08, H21 1.08

Double bonds: C7=O8, C10=C11
Triple bond: C1#C2

SMILES: C#CC[C@H]1COC(=O)[C@@H]1C=C

25
C11H9F3O2
O -4.49 -0.92 -2.03
C -3.41 -1.05 -1.54
C -2.57 0.00 -0.83
C -1.55 -0.84 -0.06
C -0.24 -0.17 0.24
C 0.56 0.35 -0.78
C 1.77 0.96 -0.50
C 2.20 1.07 0.82
C 3.53 1.69 1.13
F 4.52 0.78 1.10
F 3.85 2.63 0.24
F 3.56 2.25 2.34
C 1.42 0.56 1.85
C 0.21 -0.06 1.56
C -1.43 -2.06 -0.97
O -2.72 -2.22 -1.57
H -2.10 0.62 -1.58
H -3.20 0.63 -0.21
H -2.00 -1.16 0.88
H 0.24 0.28 -1.81
H 2.38 1.36 -1.30
H 1.75 0.65 2.87
H -0.40 -0.45 2.36
H -1.20 -2.98 -0.44
H -0.69 -1.91 -1.76

Bonds of each atom but hydrogen, with their lengths:
O1: C2 1.19
C2: O1 1.19, C3 1.52, O16 1.36
C3: C2 1.52, C4 1.53, H17 1.08, H18 1.09
C4: C3 1.53, C5 1.50, C15 1.53, H19 1.09
C5: C4 1.50, C6 1.40, C14 1.40
C6: C5 1.40, C7 1.38, H20 1.08
C7: C6 1.38, C8 1.39, H21 1.08
C8: C7 1.39, C9 1.50, C13 1.39
C9: C8 1.50, F10 1.35, F11 1.33, F12 1.33
F10: C9 1.35
F11: C9 1.33
F12: C9 1.33
C13: C8 1.39, C14 1.39, H22 1.08
C14: C5 1.40, C13 1.39, H23 1.08
C15: C4 1.53, O16 1.43, H24 1.09, H25 1.09
O16: C2 1.36, C15 1.43

Double bond: O1=C2
Aromatic bonds: C5:C6, C5:C14, C6:C7, C7:C8, C8:C13, C13:C14

SMILES: O=C1C[C@H](c2ccc(C(F)(F)F)cc2)CO1

29
C7H15BO5Si
C -1.40 0.41 1.90
Si -1.45 1.45 0.35
C 0.03 2.58 0.27
C -3.03 2.43 0.26
C -1.42 0.31 -1.16
C -0.20 -0.53 -1.19
O 0.86 -0.24 -1.67
O -0.41 -1.72 -0.53
C 0.68 -2.54 -0.23
O 0.55 -3.72 -0.38
C 1.91 -1.89 0.31
B 3.13 -2.11 -0.71
O 3.30 -3.30 -1.33
O 4.07 -1.16 -0.93
H -0.46 -0.15 1.97
H -2.22 -0.30 1.92
H -1.47 1.04 2.79
H 0.07 3.24 1.14
H 0.00 3.20 -0.63
H 0.96 2.01 0.23
H -3.10 3.13 1.09
H -3.09 3.00 -0.66
H -3.91 1.77 0.31
H -2.31 -0.32 -1.14
H -1.42 0.93 -2.06
H 1.76 -0.85 0.56
H 2.16 -2.45 1.21
H 2.59 -3.92 -1.13
H 3.85 -0.31 -0.55

Bonds of each atom but hydrogen, with their lengths:
C1: Si2 1.87, H15 1.10, H16 1.08, H17 1.09
Si2: C1 1.87, C3 1.86, C4 1.86, C5 1.89
C3: Si2 1.86, H18 1.09, H19 1.09, H20 1.09
C4: Si2 1.86, H21 1.09, H22 1.08, H23 1.10
C5: Si2 1.89, C6 1.48, H24 1.09, H25 1.09
C6: C5 1.48, O7 1.20, O8 1.38
O7: C6 1.20
O8: C6 1.38, C9 1.40
C9: O8 1.40, O10 1.20, C11 1.49
O10: C9 1.20
C11: C9 1.49, B12 1.61, H26 1.08, H27 1.09
B12: C11 1.61, O13 1.35, O14 1.35
O13: B12 1.35, H28 0.96
O14: B12 1.35, H29 0.96

Double bonds: C6=O7, C9=O10

SMILES: C[Si](C)(C)CC(=O)OC(=O)CB(O)O